**Reaction enthalpies from bond strengths, computed (gas phase, 298.15 K, bond dissociation enthalpies in kJ/mol, ±2 kJ/mol)**

CCC1CCC(CC)C1 + C -> CC + CCC1CCC(C)C1; broken C-C in CCC1CCC(CC)C1 373, C-H in C 438; formed C-C in CC 377, C-H in CCC1CCC(C)C1 424; ΔH 811 - 801 = 10 kJ/mol